Relaxed molecules: calculated positions (Å); atoms in the order of the SMILES, hydrogens last

## CC(=O)[C@@H]1CC[C@@H]1[N+](=O)[O-]

atom x y z
C1 0.534 2.478 -0.408
C2 0.444 1.005 -0.672
O3 0.358 0.541 -1.788
C4 0.473 0.086 0.539
C5 1.288 -1.213 0.272
C6 -0.024 -1.957 -0.073
C7 -0.769 -0.824 0.627
N8 -2.023 -0.324 -0.004
O9 -2.733 -1.138 -0.564
O10 -2.264 0.870 0.119
H11 -0.287 2.772 0.245
H12 1.466 2.700 0.115
H13 0.490 3.029 -1.341
H14 0.704 0.643 1.443
H15 1.757 -1.583 1.181
H16 2.019 -1.145 -0.527
H17 -0.219 -1.941 -1.140
H18 -0.170 -2.956 0.325
H19 -1.044 -1.044 1.656

Bonds of each atom but hydrogen, with their lengths:
C1: C2 1.499, H11 1.089, H12 1.092, H13 1.084
C2: C1 1.499, O3 1.212, C4 1.521
O3: C2 1.212
C4: C2 1.521, C5 1.557, C7 1.542, H14 1.087
C5: C4 1.557, C6 1.547, H15 1.088, H16 1.085
C6: C5 1.547, C7 1.526, H17 1.085, H18 1.085
C7: C4 1.542, C6 1.526, N8 1.490, H19 1.088
N8: C7 1.490, O9 1.217, O10 1.224
O9: N8 1.217
O10: N8 1.224

Double bonds: C2=O3, N8=O9

Angles: C1–C2–O3 123°, C1–C2–C4 117°, O3–C2–C4 120°, C2–C4–C5 112°, C2–C4–C7 113°, C5–C4–C7 87°, C4–C5–C6 90°, C5–C6–C7 87°, C4–C7–C6 91°, C4–C7–N8 117°, C6–C7–N8 118°, C7–N8–O9 117°, C7–N8–O10 117°, O9–N8–O10 126°

## COCC(=O)O/N=C/C(C)(C)C

atom x y z
C1 2.610 2.046 3.433
O2 2.881 0.849 2.729
C3 1.863 0.498 1.846
C4 0.659 -0.087 2.569
O5 0.561 -0.206 3.753
O6 -0.387 -0.511 1.795
N7 -0.163 -0.311 0.406
C8 -1.159 -0.755 -0.246
C9 -1.207 -0.669 -1.743
C10 0.031 0.014 -2.309
C11 -2.464 0.120 -2.124
C12 -1.320 -2.095 -2.289
H13 3.486 2.259 4.037
H14 2.445 2.873 2.733
H15 1.740 1.938 4.082
H16 2.254 -0.253 1.162
H17 1.534 1.346 1.237
H18 -2.000 -1.206 0.280
H19 0.129 1.030 -1.929
H20 0.937 -0.532 -2.050
H21 -0.048 0.058 -3.396
H22 -2.556 0.160 -3.209
H23 -2.415 1.140 -1.745
H24 -3.362 -0.353 -1.725
H25 -2.199 -2.604 -1.890
H26 -0.437 -2.681 -2.032
H27 -1.409 -2.068 -3.375

Bonds of each atom but hydrogen, with their lengths:
C1: O2 1.415, H13 1.085, H14 1.096, H15 1.091
O2: C1 1.415, C3 1.393
C3: O2 1.393, C4 1.521, H16 1.088, H17 1.095
C4: C3 1.521, O5 1.194, O6 1.369
O5: C4 1.194
O6: C4 1.369, N7 1.421
N7: O6 1.421, C8 1.271
C8: N7 1.271, C9 1.500, H18 1.090
C9: C8 1.500, C10 1.523, C11 1.532, C12 1.531
C10: C9 1.523, H19 1.089, H20 1.089, H21 1.091
C11: C9 1.532, H22 1.090, H23 1.089, H24 1.091
C12: C9 1.531, H25 1.091, H26 1.090, H27 1.090

Double bonds: C4=O5, N7=C8

Angles: C1–O2–C3 113°, O2–C3–C4 112°, C3–C4–O5 125°, C3–C4–O6 117°, O5–C4–O6 118°, C4–O6–N7 113°, O6–N7–C8 109°, N7–C8–C9 121°, C8–C9–C10 112°, C8–C9–C11 108°, C8–C9–C12 108°, C10–C9–C11 110°, C10–C9–C12 110°, C11–C9–C12 109°